**Calculated tautomeric equilibria (isolated molecules, 298.15 K, ±0.5 kcal/mol)**

| tautomer A | tautomer B | ΔH (A to B) (kcal/mol) | ΔG (A to B) (kcal/mol) |
| --- | --- | --- | --- |
| CC(=O)NC1CCCC1C(=O)O | CC(O)=NC1CCCC1C(=O)O | 13.4 | 13.6 |
| CC(=O)NC1CCCC1C(=O)O | CC(=O)NC1CCCC1=C(O)O | 19.1 | 18.8 |
| CC(=O)NC1CCCC1C(=O)O | C=C(O)NC1CCCC1C(=O)O | 28.6 | 28.7 |
| CC(=O)NC1CCCC1C(=O)O | C=C(O)NC1CCCC1=C(O)O | 47.7 | 47.5 |
| CC(=O)NC1CCCC1C(C)(C)C | C=C(O)NC1CCCC1C(C)(C)C | 24.2 | 25.2 |
| CC(=O)NC1CCCC1C(C)(C)C | CC(O)=NC1CCCC1C(C)(C)C | 12.8 | 13.4 |
| CC(=O)NC1CCCC1C(C)=O | C=C(O)NC1CCCC1C(=C)O | 37.9 | 39.5 |
| CC(=O)NC1CCCC1C(C)=O | CC(=O)NC1CCCC1=C(C)O | 9.1 | 9.2 |
| CC(=O)NC1CCCC1C(C)=O | C=C(O)NC1CCCC1C(C)=O | 25.3 | 26.1 |
| CC(=O)NC1CCCC1C(C)=O | CC(O)=NC1CCCC1=C(C)O | 21.8 | 22.7 |
| CC(=O)NC1CCCC1C(N)=O | CC(O)=NC1CCCC1C(=N)O | 26.4 | 27.4 |
| CC(=O)NC1CCCC1C(N)=O | CC(O)=NC1CCCC1C(N)=O | 12.6 | 13.3 |
| CC(=O)NC1CCCC1C(N)=O | CC(=O)NC1CCCC1C(=N)O | 15.4 | 15.2 |
| CC(=O)NC1CCCC1C1CC1 | C=C(O)NC1CCCC1C1CC1 | 24.3 | 24.8 |
| CC(=O)NC1CCCC1C1CC1 | CC(O)=NC1CCCC1C1CC1 | 12.0 | 12.2 |
| CC(=O)NC1CCCC1C=O | C=C(O)NC1CCCC1=CO | 29.5 | 30.5 |
| CC(=O)NC1CCCC1C=O | CC(O)=NC1CCCC1=CO | 19.5 | 20.2 |
| CC(=O)NC1CCCC1C=O | C=C(O)NC1CCCC1C=O | 25.1 | 25.3 |
| CC(=O)NC1CCCC1C=O | CC(=O)NC1CCCC1=CO | 2.6 | 3.5 |
| CC(=O)NC1CCCC1CO | CC(O)=NC1CCCC1CO | 13.5 | 14.4 |
| CC(=O)NC1CCCC1CO | C=C(O)NC1CCCC1CO | 29.0 | 29.5 |
| CC(=O)NC1CCCC1Cc1ccccc1 | C=C(O)NC1CCCC1Cc1ccccc1 | 25.2 | 25.6 |
| CC(=O)NC1CCCC1Cc1ccccc1 | CC(O)=NC1CCCC1Cc1ccccc1 | 12.2 | 12.0 |
| CC(=O)NC1CCCC1O | C=C(O)NC1CCCC1O | 26.8 | 28.2 |
| CC(=O)NC1CCCC1O | CC(O)=NC1CCCC1O | 13.5 | 13.0 |
| CC(=O)NC1CCCC1S(C)(=O)=O | C=C(O)NC1CCCC1S(C)(=O)=O | 26.1 | 27.2 |
| CC(=O)NC1CCCC1S(C)(=O)=O | CC(O)=NC1CCCC1S(C)(=O)=O | 10.4 | 11.8 |
| CC(=O)OC1CCCC1Br | C=C(O)OC1CCCC1Br | 25.4 | 26.3 |
| CC(=O)OC1CCCC1C | C=C(O)OC1CCCC1C | 26.3 | 26.6 |